**Geometry and vibrations of C#C[C@H]1CN1c1ccccc1, C10H9N (calculated, isolated molecules, Å, at the energy minimum)**

20
C#C[C@H]1CN1c1ccccc1 C10H9N
C 0.8901 -1.5427 0.3210
H -0.6466 1.2290 -1.5285
H 1.9249 -1.5246 0.0072
H -0.0362 5.3479 -0.5467
H -2.7953 -1.5726 1.4676
C 0.0306 4.2966 -0.6779
C 0.1101 3.1023 -0.8174
H -1.7210 0.5577 0.8161
C 0.1638 -0.3545 0.3600
C -1.7632 -1.5686 1.1467
N 0.7896 0.8762 0.0550
C 0.1960 1.6778 -1.0156
H -1.5079 -3.6880 1.3958
C -1.0410 -2.7575 1.1077
C -1.1668 -0.3703 0.7767
C 1.5062 0.9884 -1.2023
H 2.4142 1.5715 -1.1673
H 1.5092 0.1245 -1.8554
C 0.2864 -2.7378 0.6952
H 0.8570 -3.6553 0.6622

Vibrational wavenumbers, cm⁻¹: 50, 86, 120, 182, 238, 304, 401, 414, 469, 506, 534, 601, 625, 639, 668, 706, 754, 776, 820, 845, 912, 915, 981, 983, 999, 1018, 1044, 1046, 1100, 1112, 1133, 1151, 1171, 1190, 1213, 1316, 1332, 1354, 1419, 1488, 1506, 1532, 1634, 1650, 2183, 3121, 3145, 3180, 3183, 3193, 3199, 3211, 3227, 3463
Zero-point energy: 419 kJ/mol
Entropy at 298.15 K (vibrations below 60 cm^-1 counted as 60): 399.8 J/(mol K)
Rotational constants (GHz): 3.206, 0.634, 0.546